# Reaction enthalpies from bond strengths (computed, isolated molecules, 298.15 K, bond dissociation enthalpies in kcal/mol, ±0.6 kcal/mol)

CC(C)(C)C=Cc1ccccc1 + Br → CC(C)(C)Br + C=Cc1ccccc1
Broken: C-C in CC(C)(C)C=Cc1ccccc1 98.0, Br-H in Br 87.2
Formed: C-Br in CC(C)(C)Br 71.1, C-H in C=Cc1ccccc1 110.9
ΔH = 185.2 - 182.0 = 3.2 kcal/mol